Calculated conformers (isolated molecules, atoms numbered as in the SMILES, hydrogens last, from a machine-learned potential, ±0.4 kJ/mol)

O=C(Nc1ccc2c(c1)SCCCC2)Nc1nnon1:

conformer: shape | energy above the lowest (kJ/mol)
1: O1-C2-N3-C4 1°; C2-N3-C4-C5 -3°; O1-C2-N15-C16 -179°; C2-N15-C16-N17 179°; hydrogen bond N3-H···N20 1.98 Å | 0.0
2: O1-C2-N3-C4 0°; C2-N3-C4-C5 0°; O1-C2-N15-C16 179°; C2-N15-C16-N17 2°; hydrogen bond N3-H···N17 1.98 Å | 5.9
3: O1-C2-N3-C4 -1°; C2-N3-C4-C5 4°; O1-C2-N15-C16 179°; C2-N15-C16-N17 -179°; hydrogen bond N3-H···N20 1.98 Å | 7.4
4: O1-C2-N3-C4 0°; C2-N3-C4-C5 179°; O1-C2-N15-C16 -179°; C2-N15-C16-N17 -1°; hydrogen bond N3-H···N17 1.98 Å | 7.8
5: O1-C2-N3-C4 -1°; C2-N3-C4-C5 3°; O1-C2-N15-C16 179°; C2-N15-C16-N17 -179°; hydrogen bond N3-H···N20 1.98 Å | 12.8

O=C(Nc1ccc2c(c1)ncn2B(O)O)C1(Br)CC1:

1: O1-C2-N3-C4 -1°; C2-N3-C4-C5 10°; C11-N12-B13-O14 -179°; N12-B13-O14-H25 -179°; N12-B13-O15-H26 -180° | 0.0
2: O1-C2-N3-C4 0°; C2-N3-C4-C5 180°; C11-N12-B13-O14 0°; N12-B13-O14-H25 180°; N12-B13-O15-H26 180° | 0.5
3: O1-C2-N3-C4 163°; C2-N3-C4-C5 133°; C11-N12-B13-O14 -179°; N12-B13-O14-H25 -180°; N12-B13-O15-H26 1° | 23.1
4: O1-C2-N3-C4 -164°; C2-N3-C4-C5 49°; C11-N12-B13-O14 -180°; N12-B13-O14-H25 180°; N12-B13-O15-H26 180° | 26.6